Electron affinities of radicals, calculated (isolated molecules, 298.15 K, machine-learned potential, ±0.5 kcal/mol)

radical,anion,electron affinity (kcal/mol)
[NH]CCC=CC(=O)CF,[NH-]CCC=CC(=O)CF,30.9
[NH]CCC=CC(=O)CO,[NH-]CCC=CC(=O)CO,32.1
NCCC=CC(=O)[CH]O,NCCC=CC(=O)[CH-]O,43.2
NCCC=CC(=O)[CH]S,NCCC=CC(=O)[CH-]S,45.0
NCCC=CC(=O)[CH]F,NCCC=CC(=O)[CH-]F,47.5
O=C([CH]C1CC1)C=CCBr,O=C(C=CCBr)[CH-]C1CC1,48.7
O=C([CH]Br)C=CCBr,O=C(C=CCBr)[CH-]Br,56.8
NCCC=CC(=O)C[O],NCCC=CC(=O)C[O-],57.3
NCCC=CC(=O)C[S],NCCC=CC(=O)C[S-],61.6
O=C([CH]C(F)(F)F)C=CCBr,O=C(C=CCBr)[CH-]C(F)(F)F,71.3